Bonds broken and formed, computed (isolated molecules, 298.15 K, bond dissociation enthalpies in kcal/mol, machine-learned potential, ±0.5 kcal/mol)

C1CNCCN1 + chloromethane (CCl) -> methane (C) + ClC1CNCCN1: ΔH -12.9 kcal/mol
  broken: H-C in C1CNCCN1 92.6, C-Cl in chloromethane (CCl) 83.6
  formed: H-C in methane (C) 104.7, C-Cl in ClC1CNCCN1 84.4

CC(=O)COC(=O)CF + chloromethane (CCl) -> fluoromethane (CF) + CC(=O)COC(=O)CCl: ΔH 1.2 kcal/mol
  broken: F-C in CC(=O)COC(=O)CF 104.4, C-Cl in chloromethane (CCl) 83.6
  formed: F-C in fluoromethane (CF) 110.3, C-Cl in CC(=O)COC(=O)CCl 76.5

2-oxiranylpyridine (c1ccc(C2CO2)nc1) + hydrogen ([H][H]) -> ethylene oxide (C1CO1) + pyridine (c1ccncc1): ΔH -0.9 kcal/mol
  broken: C-C in 2-oxiranylpyridine (c1ccc(C2CO2)nc1) 106.2, H-H in hydrogen ([H][H]) 104.1
  formed: C-H in ethylene oxide (C1CO1) 103.9, C-H in pyridine (c1ccncc1) 107.3